# Enthalpies of isomers (computed, isolated molecules, 298.15 K)

## C11H16N6O2SSi (±0.9 kcal/mol)

isomer	relative enthalpy (kcal/mol)
C=C[C@@H](c1nc(N)ns1)n1ccc([Si](C)(C)C[N+](=O)[O-])n1	20.7
C[Si](C)(C[N+](=O)[O-])N(Cc1nncs1)c1ccnc(N)c1	0.0

## C5H11NO2 (±0.18 kcal/mol)

isomer	relative enthalpy (kcal/mol)
CO[C@@H]1N[C@H]1CCO	0.4
CO[C@@H]1N[C@@H]1CCO	0.0